Calculated geometry (isolated molecules, Å, at the energy minimum)

26
C9H11N3O3
H 0.356 -0.958 2.462
C -3.337 1.982 -2.722
C -1.635 1.632 -1.336
O 2.121 -2.718 1.398
C -1.960 2.838 -0.702
O -1.106 0.907 1.204
H 1.725 -3.519 -0.405
H 2.610 -1.730 3.081
H 0.497 -1.508 -1.287
H 3.287 -1.031 1.601
C 1.873 -2.529 0.019
H -1.405 3.216 0.142
C 0.863 -0.302 0.483
C 0.656 -1.651 -0.219
C 2.392 -1.488 2.044
O -0.542 0.884 -0.989
H -3.934 1.655 -3.562
N -2.977 3.566 -1.127
H 1.682 0.219 -0.024
C -0.359 0.559 0.338
H 2.754 -2.077 -0.456
N -3.695 3.127 -2.167
C 1.216 -0.531 1.946
H -0.226 -2.143 0.196
H 1.459 0.411 2.438
N -2.317 1.188 -2.356
SMILES: O=C(Oc1cnncn1)C1CCOCC1

27
C9H12N4O2
H 0.069 -1.766 1.781
C -2.045 1.250 -3.244
C 1.767 -0.124 3.033
H -2.271 2.198 -2.775
N -2.528 1.058 -4.471
H 2.197 -1.119 2.838
N -1.558 -1.028 -4.545
C -1.058 -0.872 -3.316
C 1.423 0.322 0.593
C -0.753 -0.378 -0.396
H 1.766 1.805 2.113
C 2.105 0.796 1.872
H 1.597 1.022 -0.224
O -1.215 -1.469 -0.557
C -1.287 0.291 -2.606
H -0.478 -1.695 -2.929
H 3.184 0.832 1.725
H 1.838 -0.645 0.294
N 0.318 -0.181 3.193
H 2.204 0.253 3.956
N -2.283 -0.077 -5.104
H -1.390 -0.870 2.215
C -0.084 0.153 0.837
H 0.080 -0.716 4.015
C -0.323 -0.768 2.025
H -0.510 1.135 1.055
O -0.765 0.594 -1.376
SMILES: O=C(Oc1cnnnc1)[C@@H]1CCCNC1

42
C14H18N6O3S
C -2.600 1.522 2.292
H 0.047 1.148 3.126
N 1.524 1.299 0.974
H -1.783 -5.360 -0.893
C -0.803 -1.047 -1.939
C 0.949 -0.608 2.245
N -1.080 -3.552 -1.804
C 0.905 1.029 -3.736
H 2.008 -1.879 0.275
N 1.873 1.893 -3.567
H 0.546 -1.563 1.903
H 0.143 1.219 -4.472
C -0.140 0.470 2.290
H -0.433 3.112 0.070
H 1.405 -0.762 3.220
O 0.294 -1.209 -2.714
H -2.479 1.751 0.159
H -2.708 3.252 1.049
C 1.961 -0.069 1.208
N 1.877 -0.914 0.006
H -3.675 1.345 2.288
H -2.192 -1.546 0.389
C -2.172 2.300 1.051
S -1.836 -0.120 2.441
N -1.987 -2.325 -0.232
C 1.051 -0.069 -2.859
H 3.674 0.031 -0.662
C 2.167 0.196 -2.139
O -1.316 0.011 -1.697
H -0.319 0.627 0.174
H -0.335 3.167 1.829
H 1.898 1.698 0.122
C -1.275 -2.320 -1.370
C 0.066 1.236 0.995
H 3.252 -1.477 -1.464
N -2.269 -3.587 0.123
C -0.664 2.559 0.982
C -1.719 -4.288 -0.861
C 2.835 -0.563 -1.041
O 2.678 1.366 -2.550
H -2.357 2.079 3.199
H 2.987 -0.050 1.591
SMILES: O=C(Oc1cnoc1CN[C@@H]1C[C@@H]2SCCC[C@H]2N1)c1ncn[nH]1

37
C13H17N3O3S
C -2.516 -0.591 0.331
O -2.060 0.824 2.281
C 3.234 -0.977 -0.682
H -1.937 -1.598 -2.777
N -2.264 -0.883 -2.139
H 1.201 0.524 1.580
H 1.255 1.947 0.550
C -1.505 -0.008 1.290
C -0.004 2.156 2.314
H -3.176 0.204 -0.021
H -1.151 1.594 -0.036
H -1.409 -2.148 -0.693
H -3.129 -1.380 0.760
C 0.595 1.337 1.167
C -0.565 0.762 0.373
H 0.779 2.497 2.992
C -1.761 0.414 -2.598
H -2.330 1.204 -2.103
C -1.644 -1.095 -0.830
H -0.518 0.512 3.613
C -1.022 1.344 3.105
H -0.938 -0.819 1.774
H 2.930 -3.149 -1.108
N 4.865 -2.568 -0.579
H -0.499 3.041 1.909
C -0.293 0.464 -2.168
O 2.020 -0.409 -0.948
C 3.592 -2.346 -0.832
N 4.216 -0.188 -0.321
C 0.890 -1.051 -0.503
S 5.533 -1.135 -0.180
H -1.904 0.525 -3.670
H 0.312 -0.111 -2.871
O 0.925 -2.102 0.074
H -1.513 1.958 3.856
C -0.328 -0.222 -0.794
H 0.122 1.470 -2.115
SMILES: O=C(Oc1cnsn1)[C@@]12CCN[C@@H]1C[C@@H]1OCCC[C@H]12